**Calculated isomers (isolated molecules, 298.15 K)**

**C4H6BrNO2 (±0.008 eV)**

{"isomer": "O=N[C@@H](CBr)[C@H]1CO1", "enthalpy_above_the_lowest_of_these_ev": 0.000}
{"isomer": "O=N[C@@H](CBr)[C@@H]1CO1", "enthalpy_above_the_lowest_of_these_ev": 0.009}

**C3H4N2S (±0.013 eV)**

{"isomer": "N#CC/N=C\\S", "enthalpy_above_the_lowest_of_these_ev": 0.863}
{"isomer": "Sc1cnc[nH]1", "enthalpy_above_the_lowest_of_these_ev": 0.000}

**C10H13BO4S (±0.03 eV)**

{"isomer": "COc1ccc(COC(=S)CB(O)O)cc1", "enthalpy_above_the_lowest_of_these_ev": 0.649}
{"isomer": "COc1ccc(CSC(=O)CB(O)O)cc1", "enthalpy_above_the_lowest_of_these_ev": 0.000}

**C6H11NO (±0.016 eV)**

{"isomer": "C=CC/C(=N\\C)OC", "enthalpy_above_the_lowest_of_these_ev": 1.124}
{"isomer": "C=CC/N=C(\\C)OC", "enthalpy_above_the_lowest_of_these_ev": 1.019}
{"isomer": "CCC[C@@H](O)CC#N", "enthalpy_above_the_lowest_of_these_ev": 0.000}

**C7H11NO3 (±0.02 eV)**

{"isomer": "CC(=O)C[C@@H](O)/C=C/C(N)=O", "enthalpy_above_the_lowest_of_these_ev": 0.000}
{"isomer": "C=CCC(=O)O/N=C\\COC", "enthalpy_above_the_lowest_of_these_ev": 2.872}
{"isomer": "COCC[C@@H](CC#N)C(=O)O", "enthalpy_above_the_lowest_of_these_ev": 0.239}
{"isomer": "CC(=O)C[N@@]1C[C@@H]1CC(=O)O", "enthalpy_above_the_lowest_of_these_ev": 0.798}

**C12H11NO2 (±0.011 eV)**

{"isomer": "COC(=O)c1cccc(/C=C/CC#N)c1", "enthalpy_above_the_lowest_of_these_ev": 0.000}
{"isomer": "COC(=O)c1cccc(/C=C\\CC#N)c1", "enthalpy_above_the_lowest_of_these_ev": 0.093}